## Computed conformers of CC(C)c1ccc2nc(N)[nH]c2c1 (gas phase, atoms numbered as in the SMILES, hydrogens last, machine-learned potential, ±0.4 kJ/mol)

| conformer | shape | ΔE (kJ/mol) |
| --- | --- | --- |
| 1 | C1-C2-C4-C5 62°; N8-C9-N10-H23 -137° | 0.0 |
| 2 | C1-C2-C4-C5 118°; N8-C9-N10-H23 138° | 0.2 |